**Isomers, computed (isolated molecules, 298.15 K)**

C12H20N4OS (±3 kJ/mol):

isomer: enthalpy above the lowest of these (kJ/mol)
CN(C)/C(=N\c1cocn1)N1CCC[C@@H](S)CC1: 223.2
Cc1nc(C(N)=O)n(CN)c1C[C@@H]1CC[C@@H](S)C1: 0.0

C13H17NO3 (±1.1 kJ/mol):

COC[C@@H]1CC[C@@H](c2ccc([N+](=O)[O-])cc2)C1: 1.2
COC[C@@H]1CC[C@H](c2ccc([N+](=O)[O-])cc2)C1: 0.0

C14H20N2OS (±1.2 kJ/mol):

NCS[C@@]1(/N=C/c2ccoc2)CC[C@H]2CCC[C@H]21: 0.0
NCS[C@@]1(/N=C\c2ccoc2)CC[C@@H]2CCC[C@@H]21: 26.0
NCS[C@@]1(/N=C/c2ccoc2)CC[C@H]2CCC[C@@H]21: 27.7
NCS[C@@]1(/N=C\c2ccoc2)CC[C@@H]2CCC[C@H]21: 58.6

C17H26N2O3S (±1.4 kJ/mol):

CCO[C@@H](C)C(C)(C)c1ccc(O[C@@H]2CCCS2)nc1/C=N\O: 3.0
CCO[C@@H](C)C(C)(C)c1ccc(O[C@H]2CCCS2)nc1/C=N\O: 2.9
CCO[C@@H](C)C(C)(C)c1ccc(O[C@@H]2CCCS2)nc1/C=N/O: 2.8
CCO[C@@H](C)C(C)(C)c1ccc(O[C@H]2CCCS2)nc1/C=N/O: 0.0

C11H16N4O (±1.1 kJ/mol):

O/N=C/[C@@H]1CC[C@@H](NCc2ccncn2)C1: 0.0
O/N=C/[C@@H]1CC[C@H](NCc2ccncn2)C1: 0.3
O/N=C\[C@@H]1CC[C@H](NCc2ccncn2)C1: 2.9
O/N=C\[C@@H]1CC[C@@H](NCc2ccncn2)C1: 0.9

C13H15N (±3 kJ/mol):

CC(C)/C=C/Cc1ccc(C#N)cc1: 10.6
C=C(C)/C=C/C=N\c1ccc(C)cc1: 73.6
CC(C)C/C=C/c1ccc(C#N)cc1: 0.0
C#CCCN(C)/C=C/c1ccccc1: 199.2
Nc1ccc(/C=C/C=C/C2CC2)cc1: 108.4
CC#C/C=C/N(C)Cc1ccccc1: 182.0
Cc1ccc(/N=C/C=C/C2CC2)cc1: 112.4
C#C/C=C/N(C)CCc1ccccc1: 192.6

C9H14O3 (±0.9 kJ/mol):

COC(=O)[C@@H]1CCC=C[C@@H]1CO: 4.2
COC(=O)[C@@H]1CCC=C[C@H]1CO: 0.0

C10H9BrO (±0.9 kJ/mol):

Br/C=C/C=C/C=C/c1ccco1: 0.0
Br/C=C/C=C/C=C\c1ccco1: 6.9
Br/C=C/C=C\C=C\c1ccco1: 5.7
Br/C=C/C=C\C=C/c1ccco1: 14.5